**Vibrations (computed, gas phase, harmonic)**

C=C[C@H](OC(=O)CC#N)C(N)=O, C7H8N2O3:

Harmonic vibrations (cm^-1): 33, 40, 57, 63, 95, 119, 185, 205, 321, 329, 334, 348, 370, 469, 501, 518, 570, 590, 601, 659, 708, 759, 899, 938, 945, 959, 981, 995, 1020, 1026, 1097, 1150, 1218, 1280, 1289, 1311, 1320, 1368, 1405, 1452, 1458, 1621, 1699, 1772, 1826, 2305, 3078, 3080, 3147, 3161, 3199, 3253, 3597, 3734
Zero-point energy: 392 kJ/mol
Entropy at 298.15 K (vibrations below 60 cm^-1 counted as 60): 470.7 J/(mol K)
Rotational constants (GHz): 1.232, 0.727, 0.550

C=C[C@H](OC(=O)CC#N)C1CC1, C9H11NO2:

Harmonic vibrations (cm^-1): 22, 57, 62, 83, 102, 107, 183, 201, 288, 297, 344, 355, 376, 480, 503, 575, 594, 648, 714, 786, 841, 885, 915, 932, 954, 961, 963, 983, 1006, 1018, 1041, 1057, 1087, 1132, 1140, 1202, 1206, 1224, 1229, 1306, 1312, 1322, 1325, 1374, 1435, 1457, 1459, 1477, 1520, 1697, 1801, 2308, 3068, 3075, 3141, 3146, 3154, 3157, 3170, 3174, 3235, 3250, 3254
Zero-point energy: 486 kJ/mol
Entropy at 298.15 K (vibrations below 60 cm^-1 counted as 60): 467.8 J/(mol K)
Rotational constants (GHz): 1.384, 0.658, 0.504

C=C[C@H](OC(=O)CC#N)[C@@H]1CO1, C8H9NO3:

Harmonic vibrations (cm^-1): 23, 38, 58, 86, 92, 122, 175, 200, 306, 311, 348, 360, 394, 472, 495, 573, 624, 672, 746, 859, 884, 911, 950, 967, 969, 975, 980, 1014, 1024, 1099, 1132, 1163, 1166, 1203, 1210, 1283, 1285, 1301, 1320, 1329, 1382, 1454, 1458, 1462, 1536, 1696, 1818, 2306, 3081, 3087, 3115, 3151, 3152, 3156, 3170, 3213, 3251
Zero-point energy: 422 kJ/mol
Entropy at 298.15 K (vibrations below 60 cm^-1 counted as 60): 464.9 J/(mol K)
Rotational constants (GHz): 1.459, 0.587, 0.534

C=C[C@H](OC(=O)CC#N)N(C)C, C8H12N2O2:

Harmonic vibrations (cm^-1): 18, 51, 62, 86, 98, 110, 195, 210, 225, 254, 290, 305, 344, 353, 388, 463, 493, 556, 564, 593, 653, 720, 851, 904, 936, 958, 969, 980, 1012, 1024, 1076, 1092, 1125, 1130, 1190, 1227, 1235, 1295, 1314, 1321, 1351, 1374, 1414, 1448, 1456, 1460, 1479, 1487, 1503, 1513, 1529, 1698, 1797, 2307, 2971, 2994, 3074, 3087, 3095, 3103, 3139, 3140, 3144, 3158, 3178, 3254
Zero-point energy: 513 kJ/mol
Entropy at 298.15 K (vibrations below 60 cm^-1 counted as 60): 481.8 J/(mol K)
Rotational constants (GHz): 1.198, 0.709, 0.579

C=C[C@H](OC(=O)CC#N)SC, C7H9NO2S:

Harmonic vibrations (cm^-1): 21, 53, 67, 71, 99, 108, 149, 196, 231, 239, 334, 344, 382, 429, 503, 561, 581, 629, 705, 727, 807, 910, 952, 962, 962, 981, 982, 999, 1017, 1032, 1125, 1231, 1273, 1290, 1320, 1325, 1356, 1362, 1454, 1455, 1473, 1491, 1690, 1813, 2308, 3055, 3076, 3095, 3138, 3149, 3155, 3159, 3180, 3255
Zero-point energy: 396 kJ/mol
Entropy at 298.15 K (vibrations below 60 cm^-1 counted as 60): 473.6 J/(mol K)
Rotational constants (GHz): 1.271, 0.683, 0.573

C=C[C@H](OC(=O)CC#N)c1ccncc1, C11H10N2O2:

Harmonic vibrations (cm^-1): 20, 24, 48, 66, 86, 90, 150, 183, 232, 250, 315, 343, 348, 383, 388, 499, 521, 578, 584, 604, 673, 680, 724, 763, 836, 871, 889, 920, 955, 966, 979, 984, 990, 1005, 1009, 1017, 1031, 1092, 1105, 1131, 1227, 1232, 1240, 1255, 1300, 1314, 1324, 1326, 1369, 1389, 1446, 1455, 1458, 1530, 1616, 1647, 1695, 1805, 2308, 3075, 3077, 3138, 3159, 3173, 3175, 3177, 3198, 3201, 3256
Zero-point energy: 502 kJ/mol
Entropy at 298.15 K (vibrations below 60 cm^-1 counted as 60): 498.8 J/(mol K)
Rotational constants (GHz): 0.978, 0.394, 0.350